**Computed enthalpies of isomers of C14H17NO3 (gas phase, 298.15 K, from a machine-learned potential, ±0.3 kcal/mol)**

isomer: enthalpy above the lowest of these (kcal/mol)
C#C[C@H](OC)[C@@H](C#CC#CNO)[C@@H]1C[C@H](CO)C1: 0.0
C#C[C@H](OC)[C@H](C#CC#CNO)[C@@H]1C[C@H](CO)C1: 0.1
C#C[C@H](OC)[C@H](C#CC#CNO)[C@@H]1C[C@@H](CO)C1: 0.5
C#C[C@H](OC)[C@@H](C#CC#CNO)[C@@H]1C[C@@H](CO)C1: 0.7